A distorted molecule: calculated forces (eV/Å, ±0.009) and positions (Å); atoms in the order of the SMILES, hydrogens last

# CC(=O)N[C@@H]1C[C@@H]1c1ccc(C(F)(F)F)cc1

Energy above the relaxed shape: 9.159 eV

{"atoms": ["C", "C", "O", "N", "C", "C", "C", "C", "C", "C", "C", "C", "F", "F", "F", "C", "C", "H", "H", "H", "H", "H", "H", "H", "H", "H", "H", "H", "H"],
 "forces": [[-1.982, -10.138, 1.731], [-1.873, 1.784, -32.016], [1.101, -2.358, 28.527], [-2.579, 2.472, 0.924], [3.519, -6.281, -0.059], [0.281, 2.016, -6.537], [-10.706, 1.808, -3.798], [7.343, -0.636, -6.234], [-3.918, -3.065, -1.214], [-2.979, -0.879, -0.656], [7.482, 2.077, 0.246], [-0.823, -2.771, -4.581], [-0.464, 1.127, -0.418], [1.803, 1.284, 0.35], [-4.272, 0.057, 5.581], [-3.805, -2.248, -0.923], [2.357, 3.152, 3.336], [1.034, 0.523, -4.387], [2.116, 1.151, -0.051], [-0.759, 8.867, 3.916], [-0.074, 0.369, 0.966], [0.303, 1.453, 0.205], [1.698, 0.068, 4.021], [0.876, 0.05, -0.458], [4.47, -3.056, 7.628], [0.733, 3.209, 3.677], [0.362, 0.366, 0.304], [-0.743, -0.812, -1.238], [-0.501, 0.411, 1.157]],
 "positions": [[-0.63, 3.421, -0.298], [0.443, 2.628, 0.575], [0.451, 2.541, 1.585], [1.338, 1.928, -0.397], [2.337, 1.286, 0.191], [2.875, 0.025, -0.604], [2.23, -0.294, 0.543], [0.678, -0.965, 0.491], [-0.255, -0.532, 1.275], [-1.533, -1.108, 1.143], [-1.904, -1.987, 0.091], [-3.17, -2.506, -0.221], [-3.818, -1.777, -1.118], [-3.34, -3.813, -0.808], [-3.803, -2.631, 0.815], [-0.772, -2.279, -0.753], [0.471, -1.885, -0.696], [-0.519, 3.346, -1.273], [-1.664, 2.848, -0.117], [-0.657, 4.193, 0.194], [1.252, 1.952, -1.415], [3.096, 1.621, 0.85], [2.315, -0.076, -1.829], [3.92, -0.145, -0.626], [2.574, -0.64, 1.32], [-0.004, 0.087, 1.989], [-2.364, -0.868, 1.8], [-0.934, -3.021, -1.478], [1.22, -2.187, -1.463]]}